Geometry (calculated, isolated molecules, Å, at the energy minimum)

35
C18H14N2O
C 0.0815 -0.0427 0.7752
C 1.0824 4.5833 -0.3865
H 2.8883 5.5760 0.2747
H 3.6553 0.7077 0.7820
C -0.8002 -1.1800 0.3642
C 3.9799 2.8292 1.4734
C -1.9505 -2.5541 -1.2592
H -4.1232 -5.5274 -2.2450
C 2.0916 2.2640 0.7023
N 0.0963 1.0215 -0.0843
H 0.6517 5.4729 -0.8246
H -2.3935 -3.7708 1.9009
C -1.1400 -1.4393 -0.9419
C -3.5101 -4.6937 -1.9320
C 0.8529 2.1948 0.0831
C 0.3629 3.3923 -0.4568
H -0.6059 3.3916 -0.9417
C -3.2184 -4.4999 -0.6077
C -2.3198 -2.8644 -2.5926
H 4.9148 2.8467 0.9161
H -0.7685 -0.8245 -1.7527
C 3.1849 1.4760 1.3935
C -2.4135 -3.4023 -0.2293
H -3.5976 -5.1798 0.1428
H 4.1578 3.1847 2.4868
O 0.7271 -0.0820 1.8053
H -1.9696 -2.2245 -3.3962
N -3.0686 -3.8854 -2.9342
C 2.7968 3.4621 0.7664
C -2.0448 -3.1205 1.1100
C -1.2522 -2.0428 1.3950
H -0.6327 1.0589 -0.7747
H -0.9451 -1.8223 2.4070
C 2.3334 4.6497 0.2332
H 2.8968 1.0452 2.3475
SMILES: O=C(Nc1cccc2c1CC2)c1ccc2ccncc2c1

29
C14H13NO
C 0.5358 3.3684 0.3125
C 3.2589 3.0438 0.7676
H -3.3108 -4.5806 -2.4082
C 1.0426 2.1302 0.6936
C -2.1801 -3.0823 -1.6380
C 2.4037 1.9548 0.9144
C -1.9085 -1.7148 -1.7152
H 2.7917 0.9813 1.1757
C 1.4014 4.4417 0.1607
H 3.4358 5.1260 0.2794
H -2.2472 -1.1545 -2.5774
N -2.8332 -3.7387 -2.6833
H -0.6866 -3.7014 1.3371
H -1.9218 -4.8496 -0.4441
H 0.2568 -1.8244 2.3297
C -0.7499 -1.7648 0.4158
H 4.3177 2.9104 0.9387
C 0.4321 0.0951 1.6697
H -3.4309 -3.1441 -3.2325
O 0.1385 1.1022 0.7896
C -1.2108 -1.0662 -0.7089
H 0.9942 0.3997 2.5429
C -1.7278 -3.7876 -0.5224
H -0.5266 3.4698 0.1457
H 1.0079 5.4040 -0.1339
C 0.0025 -1.1614 1.5125
C 2.7657 4.2866 0.3932
H -1.0229 -0.0081 -0.7949
C -1.0283 -3.1351 0.4800
SMILES: Nc1ccc(/C=C\Oc2ccccc2)cc1

42
C13H22N4O3
H -1.4777 -2.5317 0.8261
H -3.9599 -0.9086 1.4024
C 0.8493 0.1068 -1.5655
H -1.8941 -3.0610 -0.8057
H -1.5230 -0.8082 -2.0682
C 3.8892 0.9592 1.5036
H -1.8347 1.5153 -0.3518
H 1.8965 0.0148 -1.2722
H -0.1369 0.9303 1.0026
C -2.2590 -2.5146 0.0662
H 0.7685 2.0509 -0.9522
N 0.5401 1.5124 -1.7800
H -0.3979 -0.7251 1.5802
H -2.3742 -0.2052 1.6762
C -3.8592 -1.1822 -1.2821
H 5.0957 2.8394 1.6012
C -0.8595 1.6841 -2.1262
H 0.7509 -0.4042 -2.5275
H -3.6091 -1.8044 -2.1432
H -1.0061 1.2621 -3.1235
C 2.4850 0.9313 1.2693
C -0.0780 -0.5970 -0.5569
H -4.7239 -1.6251 -0.7860
H -1.0826 2.7481 -2.1709
C 4.1895 2.2811 1.4669
H -3.1184 -3.0571 0.4622
H -3.5574 0.6339 0.6650
C 0.1652 -0.1096 0.8820
H -4.1310 -0.1910 -1.6409
O 3.0661 2.9968 1.2183
H 0.1526 -1.6647 -0.5829
C -1.5238 -0.3775 -1.0578
C -2.6762 -1.0952 -0.3142
N 2.0040 2.1450 1.0953
O 5.8995 0.2372 2.3472
N -1.8288 1.0404 -1.2467
N 4.7264 -0.1454 1.6368
H 6.6052 -0.0507 1.7630
O 2.1033 -1.3405 1.5462
C 1.6133 -0.2629 1.2574
C -3.1549 -0.3433 0.9307
H 4.2660 -0.8837 2.1554
SMILES: CC(C)(C)[C@H]1NCNC[C@H]1CC(=O)c1nocc1NO

31
C10H18BrNO
C 1.4186 2.6067 0.9130
C -0.5662 2.6865 -0.5810
H 1.8624 0.0327 1.6433
C 0.9574 -0.4058 1.2282
N -1.5480 -2.3186 -1.6681
H -0.5225 1.8302 1.3775
H 0.4666 -1.6018 -1.7498
C 0.0639 -2.4943 0.1401
H 1.9238 2.1271 1.7486
H -0.7665 -2.5650 0.8490
H -1.3287 -3.2779 -1.9057
C -0.3814 -1.6772 -1.0601
H -1.5681 2.3156 -0.7956
H 0.0084 2.6662 -1.5102
H -0.6649 3.7277 -0.2754
H -2.9605 -0.2634 -0.4563
H -1.7889 -1.8570 -2.5368
C -0.7452 -0.2412 -0.6444
H -0.9638 0.3017 -1.5695
H 1.2398 0.4967 -0.6893
Br 2.8594 -1.9744 -0.2499
C 1.2315 -1.8520 0.8621
C 0.1379 1.8810 0.5076
C 0.4409 0.4397 0.0608
O -2.1052 -0.2575 1.3533
H 0.1973 -0.4165 2.0128
H 1.1970 3.6320 1.2080
C -2.0374 -0.2525 0.1454
H 0.3220 -3.5068 -0.1728
H 2.1161 2.6436 0.0734
H 1.5045 -2.4258 1.7420
SMILES: CC(C)[C@H]1C[C@H](Br)C[C@@H](N)[C@H]1C=O

31
C10H18BrNO
H 0.0153 -1.2636 1.0306
H 2.4933 -0.6175 1.1103
C -2.0724 0.5158 1.5851
H -2.4575 0.0022 -0.4388
H 1.4183 -1.2119 -1.6681
H 2.7903 1.6810 0.3562
C 0.0335 -1.0767 -0.0479
H 0.6518 1.1983 1.3830
C -0.9455 -2.0265 -0.6881
C -0.3678 0.3841 -0.3314
H 3.4476 -0.6270 -0.3730
O -1.7895 -2.6473 -0.0894
N 1.7118 -2.7905 -0.3755
H -3.1151 0.7394 1.8093
C 0.6645 1.3210 0.2947
C -1.8122 0.7060 0.0941
H -0.3218 0.5276 -1.4175
C 2.4546 -0.4278 0.0311
H -3.2872 2.2575 -0.1970
C 2.0853 1.0321 -0.1549
H 0.4211 2.3606 0.0824
H -1.9963 2.2760 -1.4002
H -1.4593 1.1900 2.1854
H 1.7456 -3.0025 0.6147
H 2.6091 -3.0447 -0.7672
H -1.8814 -0.5077 1.9038
H -1.7012 2.8760 0.2333
C 1.4315 -1.3755 -0.5867
C -2.2180 2.1098 -0.3453
H -0.8637 -2.1027 -1.7897
Br 2.3152 1.5446 -2.0431
SMILES: CC(C)[C@H]1C[C@H](Br)C[C@@H](N)[C@@H]1C=O

30
C11H14ClFO2S
C 0.0140 0.1284 0.8133
H 2.3464 -0.7399 -2.6258
Cl -3.0501 2.1726 -1.0489
O -0.1829 -0.5436 -3.7222
C 2.4260 -0.3728 2.1907
H -2.5718 0.1870 1.7352
H 1.9018 -0.5502 -0.9049
H -3.3771 -0.1388 0.1953
H 3.3407 -0.5924 2.7201
H -0.3743 -1.9789 1.1852
C -1.1701 -0.3813 -1.3483
C 0.3010 -1.1461 1.3141
H 2.8491 1.6939 1.8397
C 1.4880 -1.3678 1.9830
S 0.1858 0.0058 -2.4507
C -2.4589 -0.2852 0.7594
O 0.5091 1.4013 -2.3400
H 0.7802 2.1349 0.6281
H -1.6269 2.3116 0.8042
H -0.7521 2.3113 -0.7506
C 2.1380 0.8928 1.6990
H 1.3240 -1.9722 -1.8435
C -1.5314 1.8361 -0.1688
C -1.2712 0.3354 0.0114
F 1.7401 -2.6032 2.4444
C 0.9494 1.1437 1.0174
C 1.5794 -0.9166 -1.8745
H -1.1384 -1.4634 -1.2142
H -2.3235 -1.3534 0.9111
H -2.0442 -0.1489 -1.9592
SMILES: C[C@](CCl)(CS(C)(=O)=O)c1cccc(F)c1